## Proton affinities, calculated (gas phase, 298.15 K, ±0.5 kcal/mol)

### methylsulfinylbenzene, CS(=O)c1ccccc1

ion formed: atom, proton affinity (kcal/mol)
CS(=[OH+])c1ccccc1: O, 215.5

### methylthiobenzene, CSc1ccccc1

C[SH+]c1ccccc1: S, 201.9

### trifluoromethoxybenzene, FC(F)(F)Oc1ccccc1

FC(F)(F)[OH+]c1ccccc1: O, 165.3